Geometry (computed, gas phase, Å, at the energy minimum):

**FC(F)(F)c1nsc(Cl)n1, C3ClF3N2S**

Rotational constants (GHz): 2.100, 0.586, 0.498

10
FC(F)(F)c1nsc(Cl)n1 C3ClF3N2S
S 0.95 -1.17 1.82
C 0.24 0.09 -0.08
N -0.96 -0.36 0.38
C 0.26 0.95 -1.32
Cl -1.91 -1.85 2.35
C -0.72 -1.08 1.44
F -0.50 2.03 -1.15
F -0.22 0.27 -2.36
F 1.49 1.34 -1.61
N 1.36 -0.22 0.53

**CC(C)c1cncc(N(C)C)c1, C10H16N2**

Rotational constants (GHz): 1.532, 0.608, 0.484

28
CC(C)c1cncc(N(C)C)c1 C10H16N2
C -0.28 -1.29 0.28
H -0.19 2.88 0.16
H 0.62 -3.03 1.17
C 2.75 2.46 0.11
C -0.03 0.01 -0.13
C -2.69 -1.13 0.96
H -1.59 -2.92 0.57
H -0.16 2.33 -1.53
H 2.72 2.53 1.20
H -2.81 -0.12 0.56
H 0.85 3.68 -1.04
H -0.83 0.59 -0.56
C 0.45 2.72 -0.72
H -2.40 -1.06 2.00
C -2.07 -2.02 -1.31
C -1.65 -1.91 0.15
H -1.34 -2.59 -1.89
C 1.25 0.55 0.00
N 2.00 -1.52 1.00
H -3.04 -2.52 -1.40
H 2.83 3.46 -0.30
C 0.77 -2.01 0.84
N 1.56 1.83 -0.44
H 3.23 0.09 0.76
C 2.23 -0.27 0.60
H -2.16 -1.04 -1.77
H -3.66 -1.62 0.90
H 3.64 1.92 -0.18

**NC(=O)[C@@H]1CC[C@@H](c2ccco2)C1, C10H13NO2**

Rotational constants (GHz): 1.626, 0.482, 0.436

26
NC(=O)[C@@H]1CC[C@@H](c2ccco2)C1 C10H13NO2
O 0.02 -1.73 -3.17
H -0.10 0.36 -4.51
H 2.10 -0.68 -0.27
C 0.08 -0.60 -2.72
H 0.45 0.73 -1.08
C -1.16 -0.60 -0.54
C 0.48 -1.75 0.75
H 1.47 -2.06 -1.17
H 0.06 1.42 -3.15
C 0.74 0.92 2.17
H -1.54 -1.34 1.48
H 1.07 2.93 3.13
C 1.19 -1.24 -0.52
C 0.18 -0.32 -1.24
C -0.39 0.43 1.60
H 1.12 -1.77 1.62
H -1.88 0.20 -0.65
H 0.13 -2.77 0.58
C -0.75 -0.85 0.92
H -1.54 3.28 2.43
H 1.68 0.41 2.25
C -0.87 2.46 2.30
C 0.42 2.24 2.62
O -1.39 1.36 1.67
N 0.02 0.49 -3.52
H -1.59 -1.52 -0.95

**CCS(=O)(=O)CC(=O)c1noc(C(=O)OC)c1SCN, C10H14N2O6S2**

Rotational constants (GHz): 0.745, 0.139, 0.127

34
CCS(=O)(=O)CC(=O)c1noc(C(=O)OC)c1SCN C10H14N2O6S2
O -4.77 2.59 -0.04
C -3.60 2.64 0.24
O 2.77 -1.52 -1.08
O -2.94 3.73 0.62
H -4.13 5.14 -0.34
N 1.25 1.05 -1.09
H -0.46 -2.81 -0.57
S 1.86 -2.63 -0.98
H 2.06 0.45 -1.23
C 0.21 -1.98 -0.77
C 2.21 -3.51 0.52
C 3.59 -4.14 0.43
N -2.29 -0.67 -0.08
H 4.35 -3.37 0.30
C -1.33 1.34 0.35
O 0.79 -0.82 1.25
H -4.56 4.81 1.35
H 1.42 -4.26 0.62
H -0.05 -1.58 -1.75
C -2.69 1.48 0.20
C 1.38 1.82 0.12
H 1.72 1.17 0.92
S -0.18 2.63 0.59
C -3.73 4.93 0.65
H 1.13 1.65 -1.90
C 0.05 -0.92 0.30
H 2.06 2.68 0.06
H 3.65 -4.82 -0.41
H 2.13 -2.78 1.33
C -1.16 -0.06 0.17
H -3.06 5.71 0.97
O 1.78 -3.57 -2.05
H 3.80 -4.69 1.34
O -3.27 0.29 -0.05

**C#CCSSCC1CCC1, C8H12S2**

Rotational constants (GHz): 1.611, 0.556, 0.477

22
C#CCSSCC1CCC1 C8H12S2
C 1.12 -2.06 -2.90
C -0.86 1.39 1.81
H -1.43 0.71 2.45
C -0.57 0.72 0.44
S 2.58 -0.66 0.30
C -0.44 -0.78 0.37
H -1.86 1.74 -1.12
H 3.04 -2.89 -0.46
H -1.25 3.27 0.77
H -0.02 1.79 2.37
S 0.99 -1.43 1.29
C 2.94 -1.93 -0.97
C -1.79 2.38 1.07
H 0.40 -2.11 -3.68
C 1.94 -2.00 -2.03
H -2.71 0.69 0.03
C -1.87 1.36 -0.10
H 3.91 -1.65 -1.37
H 0.30 1.19 -0.02
H -0.39 -1.14 -0.65
H -2.72 2.66 1.55
H -1.29 -1.26 0.86

**CCc1coc(C=O)n1, C6H7NO2**

Rotational constants (GHz): 4.770, 0.925, 0.813

16
CCc1coc(C=O)n1 C6H7NO2
C 0.43 -0.21 -0.28
N -0.00 0.20 0.97
H -1.11 1.14 -2.17
H -0.67 2.23 -0.85
O -0.09 -2.02 0.86
H -0.92 -0.03 3.45
H 0.06 2.44 -2.45
C -0.29 -0.91 1.59
C -0.80 -1.00 2.96
H 0.60 -2.29 -1.08
C -0.28 1.70 -1.73
O -1.06 -2.05 3.51
H 1.23 0.23 -2.19
C 0.37 -1.56 -0.33
C 0.85 0.77 -1.32
H 1.69 1.36 -0.93